Geometry (computed, isolated molecules, Å, at the energy minimum):

17
C4H6F2N2O3
H -0.41 0.90 1.71
H -2.57 0.30 0.57
N 2.19 -0.09 -0.90
F -1.94 1.00 -1.19
C 0.75 -0.59 -1.00
O 2.61 0.25 0.19
H 0.44 -2.42 0.70
H 0.32 -0.01 -1.81
C -0.04 -1.51 1.08
H 0.84 -1.63 -1.30
F -2.29 2.27 0.55
C -1.88 1.04 0.17
N 0.04 -0.46 0.20
O 2.81 -0.08 -1.95
C -0.45 0.84 0.62
H 0.17 1.63 0.20
O -0.60 -1.45 2.15
SMILES: O=CN(CC(F)F)C[N+](=O)[O-]

13
C5H6O2
C 0.11 -0.14 -2.37
H -1.48 1.46 2.68
H -0.90 -0.53 -2.47
O -0.16 0.51 -0.12
H 1.25 0.73 1.39
H -0.56 -1.56 2.42
C -0.85 0.71 2.24
C 0.56 -0.29 -0.94
C -0.47 -0.53 2.13
H 0.78 -0.69 -3.01
O 1.43 -1.02 -0.56
C 0.21 0.44 1.26
H 0.08 0.91 -2.64
SMILES: CC(=O)OC1C=C1